## Calculated bond dissociation enthalpies (gas phase, 298.15 K, ±0.03 eV)

### Nc1cc(O)nc(Br)n1

bond: radicals formed, bond dissociation enthalpy (eV)
C-N: amino radical ([NH2]) + Oc1c[c]nc(Br)n1, 4.770
C-O: Nc1c[c]nc(Br)n1 + hydroxyl radical ([OH]), 5.091
C-Br: Nc1cc(O)n[c]n1 + bromine atom ([Br]), 3.385
N-H: [NH]c1cc(O)nc(Br)n1 + hydrogen atom ([H]), 4.411
C-H: Nc1[c]c(O)nc(Br)n1 + hydrogen atom ([H]), 5.073
O-H: Nc1cc([O])nc(Br)n1 + hydrogen atom ([H]), 4.480

### Nc1nc(Br)cc(-c2ccccc2)n1

C-N: amino radical ([NH2]) + Brc1cc(-c2ccccc2)n[c]n1, 4.860
C-Br: Nc1n[c]cc(-c2ccccc2)n1 + bromine atom ([Br]), 3.361
C-C: Nc1n[c]cc(Br)n1 + phenyl radical ([c]1ccccc1), 4.971
N-H: [NH]c1nc(Br)cc(-c2ccccc2)n1 + hydrogen atom ([H]), 4.541
C-H: Nc1nc(Br)[c]c(-c2ccccc2)n1 + hydrogen atom ([H]), 5.006
C-H: Nc1nc(Br)cc(-c2[c]cccc2)n1 + hydrogen atom ([H]), 4.845
C-H: Nc1nc(Br)cc(-c2c[c]ccc2)n1 + hydrogen atom ([H]), 4.896
C-H: Nc1nc(Br)cc(-c2cc[c]cc2)n1 + hydrogen atom ([H]), 4.898

### Nc1nc(O)cc(-c2ccccc2)n1

C-N: amino radical ([NH2]) + Oc1cc(-c2ccccc2)n[c]n1, 4.820
C-O: Nc1n[c]cc(-c2ccccc2)n1 + hydroxyl radical ([OH]), 5.039
C-C: Nc1n[c]cc(O)n1 + phenyl radical ([c]1ccccc1), 4.989
N-H: [NH]c1nc(O)cc(-c2ccccc2)n1 + hydrogen atom ([H]), 4.501
O-H: Nc1nc([O])cc(-c2ccccc2)n1 + hydrogen atom ([H]), 4.360
C-H: Nc1nc(O)[c]c(-c2ccccc2)n1 + hydrogen atom ([H]), 5.035
C-H: Nc1nc(O)cc(-c2[c]cccc2)n1 + hydrogen atom ([H]), 4.844
C-H: Nc1nc(O)cc(-c2c[c]ccc2)n1 + hydrogen atom ([H]), 4.882
C-H: Nc1nc(O)cc(-c2cc[c]cc2)n1 + hydrogen atom ([H]), 4.893

### O=C(O)c1cc(S)nc(C(=O)O)n1

C-O: O=[C]c1cc(S)nc(C(=O)O)n1 + hydroxyl radical ([OH]), 4.884
C-C: O=[C]O + O=C(O)c1n[c]cc(S)n1, 4.366
C-S: O=C(O)c1c[c]nc(C(=O)O)n1 + sulfanyl radical ([SH]), 3.788
C-C: O=C(O)c1cc(S)n[c]n1 + O=[C]O, 4.271
C-O: O=[C]c1nc(S)cc(C(=O)O)n1 + hydroxyl radical ([OH]), 4.754
O-H: [O]C(=O)c1cc(S)nc(C(=O)O)n1 + hydrogen atom ([H]), 4.911
C-H: O=C(O)c1[c]c(S)nc(C(=O)O)n1 + hydrogen atom ([H]), 5.124
S-H: O=C(O)c1cc([S])nc(C(=O)O)n1 + hydrogen atom ([H]), 3.905
O-H: [O]C(=O)c1nc(S)cc(C(=O)O)n1 + hydrogen atom ([H]), 4.792

### O=C(O)c1nc(Br)cc(-c2ccccc2)n1

C-O: O=[C]c1nc(Br)cc(-c2ccccc2)n1 + hydroxyl radical ([OH]), 4.767
C-C: O=[C]O + Brc1cc(-c2ccccc2)n[c]n1, 4.287
C-Br: O=C(O)c1n[c]cc(-c2ccccc2)n1 + bromine atom ([Br]), 3.371
C-C: O=C(O)c1n[c]cc(Br)n1 + phenyl radical ([c]1ccccc1), 5.068
O-H: [O]C(=O)c1nc(Br)cc(-c2ccccc2)n1 + hydrogen atom ([H]), 4.794
C-H: O=C(O)c1nc(Br)[c]c(-c2ccccc2)n1 + hydrogen atom ([H]), 4.968
C-H: O=C(O)c1nc(Br)cc(-c2[c]cccc2)n1 + hydrogen atom ([H]), 4.838
C-H: O=C(O)c1nc(Br)cc(-c2c[c]ccc2)n1 + hydrogen atom ([H]), 4.906
C-H: O=C(O)c1nc(Br)cc(-c2cc[c]cc2)n1 + hydrogen atom ([H]), 4.905

### O=C(O)c1nc(CO)cc(-c2ccccc2)n1

C-O: O=[C]c1nc(CO)cc(-c2ccccc2)n1 + hydroxyl radical ([OH]), 4.772
C-C: O=[C]O + OCc1cc(-c2ccccc2)n[c]n1, 4.294
C-C: O=C(O)c1n[c]cc(-c2ccccc2)n1 + [CH2]O, 4.283
C-O: [CH2]c1cc(-c2ccccc2)nc(C(=O)O)n1 + hydroxyl radical ([OH]), 3.673
C-C: O=C(O)c1n[c]cc(CO)n1 + phenyl radical ([c]1ccccc1), 5.073
O-H: [O]C(=O)c1nc(CO)cc(-c2ccccc2)n1 + hydrogen atom ([H]), 4.785
C-H: O=C(O)c1nc([CH]O)cc(-c2ccccc2)n1 + hydrogen atom ([H]), 3.381
O-H: [O]Cc1cc(-c2ccccc2)nc(C(=O)O)n1 + hydrogen atom ([H]), 4.609
C-H: O=C(O)c1nc(CO)[c]c(-c2ccccc2)n1 + hydrogen atom ([H]), 4.943
C-H: O=C(O)c1nc(CO)cc(-c2[c]cccc2)n1 + hydrogen atom ([H]), 4.854
C-H: O=C(O)c1nc(CO)cc(-c2c[c]ccc2)n1 + hydrogen atom ([H]), 4.908
C-H: O=C(O)c1nc(CO)cc(-c2cc[c]cc2)n1 + hydrogen atom ([H]), 4.910